Enthalpies of isomers, computed (isolated molecules, 298.15 K, ±0.2 kcal/mol):

**C12H22N2O2**

{"isomer": "CN(C)[C@@H]1NCCC[C@@H]1OC(=O)C1CCC1", "delta_h_relative_to_the_lowest_isomer_listed_kcal_per_mol": 0.6}
{"isomer": "CN(C)[C@@H]1NCCC[C@H]1OC(=O)C1CCC1", "delta_h_relative_to_the_lowest_isomer_listed_kcal_per_mol": 0.0}

**C7H9NO2**

{"isomer": "CC[C@@H]1C[C@@H](C#N)C(=O)O1", "delta_h_relative_to_the_lowest_isomer_listed_kcal_per_mol": 0.1}
{"isomer": "CC[C@@H]1C[C@H](C#N)C(=O)O1", "delta_h_relative_to_the_lowest_isomer_listed_kcal_per_mol": 0.0}